# Bond strengths, calculated (isolated molecules, 298.15 K, some bonds left out, ±0.6 kcal/mol)

## CC(=O)NC1CC(C(C)C)C(=O)O1

bond: radicals formed; bond dissociation enthalpy (kcal/mol)
- C-C: methyl radical ([CH3]) + CC(C)C1CC(N[C]=O)OC1=O; 89.2
- C-N: acetyl radical (C[C]=O) + CC(C)C1CC([NH])OC1=O; 95.5
- C-N: CC([NH])=O + CC(C)C1C[CH]OC1=O; 96.5
- C-C: CC(=O)NC1C[CH]C(=O)O1 + isopropyl radical (C[CH]C); 83.0
- C-C: C[CH]C1CC(NC(C)=O)OC1=O + methyl radical ([CH3]); 88.5
- C-H: [CH2]C(=O)NC1CC(C(C)C)C(=O)O1 + hydrogen atom ([H]); 98.8
- C-H: CC(=O)N[C]1CC(C(C)C)C(=O)O1 + hydrogen atom ([H]); 94.7
- C-H: CC(=O)NC1[CH]C(C(C)C)C(=O)O1 + hydrogen atom ([H]); 98.3
- C-H: CC(=O)NC1C[C](C(C)C)C(=O)O1 + hydrogen atom ([H]); 91.0
- C-H: C[C](C)C1CC(NC(C)=O)OC1=O + hydrogen atom ([H]); 96.9
- C-H: [CH2]C(C)C1CC(NC(C)=O)OC1=O + hydrogen atom ([H]); 101.1

## CC(=O)NC1CC(C(F)(F)F)C(=O)O1

- C-C: methyl radical ([CH3]) + O=[C]NC1CC(C(F)(F)F)C(=O)O1; 90.5
- C-N: acetyl radical (C[C]=O) + [NH]C1CC(C(F)(F)F)C(=O)O1; 97.1
- C-N: CC([NH])=O + O=C1O[CH]CC1C(F)(F)F; 98.2
- C-C: CC(=O)NC1C[CH]C(=O)O1 + F[C](F)F; 92.3
- C-F: CC(=O)NC1CC([C](F)F)C(=O)O1 + fluorine atom ([F]); 126.7
- C-H: [CH2]C(=O)NC1CC(C(F)(F)F)C(=O)O1 + hydrogen atom ([H]); 98.6
- N-H: CC(=O)[N]C1CC(C(F)(F)F)C(=O)O1 + hydrogen atom ([H]); 108.7
- C-H: CC(=O)N[C]1CC(C(F)(F)F)C(=O)O1 + hydrogen atom ([H]); 96.6
- C-H: CC(=O)NC1[CH]C(C(F)(F)F)C(=O)O1 + hydrogen atom ([H]); 99.8
- C-H: CC(=O)NC1C[C](C(F)(F)F)C(=O)O1 + hydrogen atom ([H]); 98.2